# Geometry, computed (isolated molecules, Å, at the energy minimum)

## C=CO[C@@H](/C=C\CC)[N+](=O)[O-], C7H11NO3

22
C7H11NO3
C -0.1364 1.9439 -2.7620
C -1.1330 2.2499 -1.9362
O -1.4779 1.6109 -0.7754
C -0.6553 0.5837 -0.3660
C -1.0499 0.1669 1.0088
C -0.2143 -0.3399 1.9173
C 1.2447 -0.6270 1.7571
C 1.5083 -2.1331 1.7458
N -0.8357 -0.6347 -1.2947
O 0.1479 -1.3511 -1.4118
O -1.9237 -0.8169 -1.7967
H 0.0022 2.5596 -3.6356
H 0.5337 1.1092 -2.6247
H -1.8069 3.0735 -2.1113
H 0.3998 0.8254 -0.4716
H -2.1027 0.2884 1.2251
H -0.6422 -0.6144 2.8758
H 1.7840 -0.1716 2.5902
H 1.6340 -0.1888 0.8398
H 1.1388 -2.5995 2.6588
H 1.0097 -2.5981 0.8973
H 2.5749 -2.3360 1.6702

Rotational constants (GHz): 1.820, 0.705, 0.641

## C=CO[C@@H](/C=C/CC)c1ccc(OC)cc1, C14H18O2

34
C14H18O2
C 3.0887 2.3464 -0.5292
C 3.2995 1.3632 0.3470
O 2.6894 0.1542 0.4194
C 1.7442 -0.1565 -0.6091
C 1.5848 -1.6499 -0.5644
C 0.4251 -2.3013 -0.4916
C 0.2962 -3.7908 -0.4429
C -0.3534 -4.2549 0.8588
C 0.4518 0.5991 -0.4419
C -0.2829 0.9906 -1.5611
C -1.5022 1.6315 -1.4254
C -2.0081 1.8998 -0.1525
O -3.2097 2.5351 -0.1166
C -3.7463 2.8174 1.1605
C -1.2825 1.5224 0.9742
C -0.0601 0.8709 0.8180
H 3.6876 3.2389 -0.4437
H 2.3406 2.3063 -1.3039
H 4.0363 1.4512 1.1329
H 2.1945 0.1199 -1.5701
H 2.5168 -2.2043 -0.6056
H -0.4987 -1.7333 -0.4417
H 1.2794 -4.2492 -0.5578
H -0.3141 -4.1265 -1.2850
H -0.4866 -5.3357 0.8689
H 0.2613 -3.9761 1.7137
H -1.3324 -3.7932 0.9880
H 0.1048 0.7885 -2.5521
H -2.0769 1.9387 -2.2872
H -3.0901 3.4799 1.7273
H -3.9159 1.9014 1.7292
H -4.6945 3.3130 0.9826
H -1.6494 1.7263 1.9680
H 0.5026 0.5772 1.6932

Rotational constants (GHz): 0.570, 0.352, 0.251

## C=CO[C@@H](/C=C\CC)c1ccc(OC)cc1, C14H18O2

34
C14H18O2
C 1.2173 2.9618 0.6420
C -0.0940 3.0288 0.8760
O -0.9762 2.0085 1.0159
C -0.4411 0.6853 0.9837
C -1.5221 -0.2024 1.5207
C -1.3745 -1.1711 2.4265
C -0.1228 -1.5802 3.1396
C -0.3185 -1.5998 4.6535
C -0.0496 0.2660 -0.4168
C 0.9592 -0.6809 -0.6014
C 1.3054 -1.1147 -1.8686
C 0.6417 -0.6020 -2.9850
O 1.0552 -1.0803 -4.1896
C 0.4229 -0.5498 -5.3372
C -0.3666 0.3416 -2.8164
C -0.7055 0.7650 -1.5314
H 1.7508 2.0374 0.4900
H 1.7685 3.8861 0.5776
H -0.6039 3.9750 0.9875
H 0.4416 0.6524 1.6262
H -2.4969 -0.0298 1.0792
H -2.2593 -1.7431 2.6885
H 0.7072 -0.9225 2.8830
H 0.1605 -2.5812 2.8029
H -0.5712 -0.6068 5.0224
H 0.5847 -1.9342 5.1616
H -1.1291 -2.2745 4.9293
H 1.4825 -1.0822 0.2585
H 2.0910 -1.8408 -2.0202
H -0.6466 -0.7673 -5.3364
H 0.5728 0.5290 -5.4062
H 0.8895 -1.0352 -6.1877
H -0.8904 0.7558 -3.6639
H -1.4825 1.5062 -1.4037

Rotational constants (GHz): 0.810, 0.280, 0.235

## C=CO[C@@H](/C=C/CCO)C(=O)O, C8H12O4

24
C8H12O4
C 0.4789 -1.3926 -2.8971
C 0.8303 -2.3225 -2.0136
O 1.0690 -2.1519 -0.6793
C 1.0161 -0.8237 -0.1728
C -0.3635 -0.2973 0.0357
C -0.6722 0.9773 -0.1943
C -1.8980 1.6394 0.3359
C -1.5308 2.4067 1.6115
O -1.0506 1.5575 2.6288
C 1.7577 -0.8331 1.1734
O 1.6906 0.0885 1.9391
O 2.5008 -1.9116 1.4152
H 0.2996 -0.3621 -2.6392
H 0.3458 -1.6947 -3.9230
H 0.9689 -3.3588 -2.2820
H 1.5846 -0.1576 -0.8306
H -1.0645 -0.9600 0.5307
H 0.0716 1.6190 -0.6608
H -2.3192 2.3379 -0.3895
H -2.6544 0.8938 0.5816
H -0.8009 3.1874 1.3722
H -2.4181 2.8932 2.0122
H -0.1972 1.1962 2.3609
H 2.3555 -2.5311 0.6851

Rotational constants (GHz): 1.266, 0.613, 0.435

## C=CO[C@@H](/C=C\CCO)C(=O)O, C8H12O4

24
C8H12O4
C 0.5383 2.5788 1.8610
C 0.2983 2.9491 0.6040
O 0.2356 2.1611 -0.5029
C 0.4588 0.7860 -0.2971
C 0.0854 0.0588 -1.5536
C -0.9152 -0.8183 -1.6657
C -1.8752 -1.2470 -0.5983
C -1.4426 -2.5366 0.0961
O -0.3453 -2.3399 0.9640
C 1.9374 0.5255 -0.0256
O 2.8427 1.2607 -0.2881
O 2.1079 -0.7034 0.5162
H 0.7415 1.5643 2.1672
H 0.5395 3.3412 2.6227
H 0.1114 3.9772 0.3334
H -0.1183 0.4175 0.5529
H 0.6963 0.2901 -2.4177
H -1.0471 -1.2883 -2.6343
H -2.8519 -1.4118 -1.0570
H -1.9998 -0.4760 0.1618
H -1.2248 -3.3092 -0.6481
H -2.2537 -2.8984 0.7249
H 0.4214 -2.0531 0.4594
H 3.0594 -0.8283 0.6248

Rotational constants (GHz): 1.302, 0.617, 0.561

## C=CO[C@@H](/C=C/CCO)C(F)(F)F, C8H11F3O2

24
C8H11F3O2
C -0.1590 2.5363 0.6315
C 0.2600 2.1094 1.8219
O 0.1099 0.8779 2.3773
C -0.6126 -0.0817 1.6302
C 0.2278 -0.7212 0.5709
C -0.1563 -0.8181 -0.6997
C 0.6726 -1.4241 -1.7854
C 1.0178 -0.4084 -2.8592
O -0.2048 0.0477 -3.4241
C -1.0817 -1.0991 2.6608
F -0.0594 -1.7181 3.2524
F -1.8374 -2.0302 2.0725
F -1.8161 -0.5258 3.6127
H 0.0332 3.5644 0.3704
H -0.6656 1.9149 -0.0882
H 0.7901 2.7527 2.5081
H -1.5155 0.3619 1.2022
H 1.1876 -1.1025 0.9000
H -1.1181 -0.4156 -0.9991
H 0.1239 -2.2422 -2.2565
H 1.5949 -1.8327 -1.3709
H 1.5706 0.4240 -2.4151
H 1.6448 -0.8762 -3.6222
H -0.0068 0.7064 -4.0905

Rotational constants (GHz): 1.123, 0.429, 0.349